Geometry and vibrations, calculated (gas phase, Å, at the energy minimum):

C#CCC(=O)NCCN, C6H10N2O

19
C#CCC(=O)NCCN
C 0.61 -0.14 3.15
C -0.33 0.38 2.61
C -1.45 0.99 1.91
C -1.49 0.78 0.39
O -2.40 1.25 -0.26
N -0.47 0.08 -0.14
C -0.38 -0.19 -1.55
C 1.08 -0.22 -1.97
N 1.80 -1.21 -1.17
H 1.43 -0.60 3.64
H -1.47 2.06 2.07
H -2.40 0.60 2.29
H 0.24 -0.32 0.46
H -0.93 0.58 -2.08
H -0.85 -1.15 -1.79
H 1.52 0.76 -1.77
H 1.13 -0.39 -3.05
H 1.55 -2.14 -1.46
H 2.80 -1.12 -1.30

Harmonic vibrations (cm^-1): 33, 52, 82, 123, 154, 240, 278, 298, 316, 376, 491, 514, 557, 645, 650, 667, 673, 818, 887, 926, 952, 974, 1007, 1022, 1108, 1156, 1203, 1233, 1257, 1304, 1312, 1334, 1396, 1432, 1457, 1512, 1517, 1563, 1662, 1740, 2177, 3010, 3017, 3070, 3090, 3113, 3120, 3463, 3508, 3598, 3599
Zero-point energy: 99.6 kcal/mol
Entropy at 298.15 K (vibrations below 60 cm^-1 counted as 60): 419.1 J/(mol K)
Rotational constants (GHz): 2.020, 1.128, 0.747

C#CCC(=O)NCP(C)C, C7H12NOP

22
C#CCC(=O)NCP(C)C
C 0.82 -2.17 2.53
C -0.18 -1.52 2.36
C -1.37 -0.70 2.12
C -1.18 0.47 1.15
O -2.15 1.13 0.80
N 0.08 0.70 0.73
C 0.39 1.74 -0.23
P 0.60 1.20 -1.99
C 1.83 -0.15 -1.75
C -0.91 0.18 -2.20
H 1.68 -2.76 2.69
H -2.18 -1.31 1.73
H -1.73 -0.27 3.06
H 0.80 0.06 1.03
H 1.30 2.25 0.08
H -0.43 2.46 -0.20
H 1.50 -0.89 -1.02
H 1.99 -0.65 -2.70
H 2.79 0.27 -1.43
H -1.79 0.82 -2.15
H -0.99 -0.59 -1.43
H -0.88 -0.29 -3.18

Harmonic vibrations (cm^-1): 29, 58, 73, 80, 137, 187, 201, 231, 237, 269, 300, 315, 338, 449, 495, 514, 622, 646, 646, 667, 676, 721, 733, 762, 831, 879, 920, 950, 967, 969, 1004, 1103, 1231, 1262, 1286, 1312, 1316, 1319, 1336, 1448, 1457, 1460, 1473, 1476, 1485, 1568, 1744, 2174, 3022, 3031, 3056, 3069, 3108, 3113, 3116, 3123, 3123, 3136, 3459, 3625
Zero-point energy: 112.0 kcal/mol
Entropy at 298.15 K (vibrations below 60 cm^-1 counted as 60): 464.2 J/(mol K)
Rotational constants (GHz): 1.620, 0.732, 0.595

C#CCC(=O)NCc1ccc(F)cc1, C11H10FNO

24
C#CCC(=O)NCc1ccc(F)cc1
C -0.44 -2.47 -3.36
C -1.03 -1.45 -3.13
C -1.71 -0.20 -2.81
C -1.00 0.73 -1.83
O -1.54 1.75 -1.46
N 0.24 0.35 -1.45
C 1.00 1.11 -0.47
C 0.78 0.63 0.94
C 1.76 -0.09 1.61
C 1.55 -0.55 2.91
C 0.34 -0.29 3.51
F 0.12 -0.73 4.76
C -0.66 0.43 2.88
C -0.43 0.89 1.59
H 0.07 -3.38 -3.58
H -2.70 -0.40 -2.38
H -1.88 0.38 -3.72
H 0.56 -0.57 -1.72
H 2.05 1.04 -0.73
H 0.69 2.15 -0.58
H 2.71 -0.29 1.13
H 2.31 -1.11 3.44
H -1.59 0.62 3.39
H -1.20 1.45 1.07

Harmonic vibrations (cm^-1): 20, 25, 57, 74, 112, 144, 217, 248, 312, 315, 354, 415, 423, 436, 487, 494, 504, 566, 628, 644, 646, 662, 675, 728, 779, 834, 846, 852, 869, 951, 959, 982, 992, 1031, 1036, 1097, 1115, 1178, 1234, 1237, 1262, 1265, 1293, 1314, 1323, 1348, 1392, 1452, 1456, 1482, 1553, 1570, 1645, 1660, 1741, 2176, 3070, 3070, 3114, 3128, 3176, 3191, 3216, 3217, 3460, 3618
Zero-point energy: 116.3 kcal/mol
Entropy at 298.15 K (vibrations below 60 cm^-1 counted as 60): 477.3 J/(mol K)
Rotational constants (GHz): 1.307, 0.324, 0.307

C#CCCC(=O)NCBr, C6H8BrNO

17
C#CCCC(=O)NCBr
C 0.14 3.42 1.60
C 0.63 2.47 1.05
C 1.21 1.30 0.39
C 0.16 0.21 0.19
C 0.77 -1.01 -0.47
O 1.94 -1.09 -0.76
N -0.08 -2.08 -0.69
C -1.48 -2.02 -0.63
Br -2.33 -1.20 -2.23
H -0.29 4.26 2.08
H 1.63 1.58 -0.57
H 2.03 0.91 0.98
H -0.27 -0.08 1.15
H -0.66 0.58 -0.43
H 0.34 -2.80 -1.25
H -1.83 -1.42 0.20
H -1.91 -3.02 -0.59

Harmonic vibrations (cm^-1): 39, 63, 80, 102, 121, 238, 276, 313, 333, 471, 521, 551, 583, 598, 646, 655, 657, 798, 854, 915, 972, 1041, 1083, 1150, 1196, 1215, 1275, 1285, 1326, 1349, 1426, 1470, 1485, 1492, 1511, 1773, 2178, 3044, 3074, 3087, 3118, 3138, 3213, 3465, 3602
Zero-point energy: 82.6 kcal/mol
Entropy at 298.15 K (vibrations below 60 cm^-1 counted as 60): 431.0 J/(mol K)
Rotational constants (GHz): 1.619, 0.508, 0.414

C#CCCC(=O)NCC(N)=O, C7H10N2O2

21
C#CCCC(=O)NCC(N)=O
C -2.40 -0.09 -0.86
C -1.89 -1.01 -0.27
C -1.17 -2.07 0.44
C 0.30 -2.11 0.01
C 0.95 -0.78 0.33
O 1.20 -0.45 1.49
N 1.19 0.03 -0.72
C 1.58 1.41 -0.53
C 0.37 2.28 -0.18
N -0.01 2.19 1.12
O -0.19 2.96 -1.01
H -2.85 0.73 -1.37
H -1.22 -1.89 1.51
H -1.64 -3.03 0.24
H 0.38 -2.34 -1.05
H 0.82 -2.88 0.58
H 0.75 -0.21 -1.60
H 2.33 1.44 0.26
H 2.01 1.79 -1.45
H -0.89 2.60 1.36
H 0.37 1.45 1.69

Harmonic vibrations (cm^-1): 21, 40, 74, 97, 147, 161, 235, 254, 308, 335, 396, 447, 489, 508, 531, 553, 613, 650, 656, 672, 735, 775, 847, 853, 895, 947, 1011, 1031, 1041, 1107, 1156, 1181, 1236, 1266, 1300, 1352, 1356, 1380, 1410, 1477, 1484, 1494, 1562, 1636, 1728, 1768, 2174, 3062, 3067, 3093, 3108, 3131, 3164, 3453, 3536, 3635, 3693
Zero-point energy: 106.3 kcal/mol
Entropy at 298.15 K (vibrations below 60 cm^-1 counted as 60): 445.8 J/(mol K)
Rotational constants (GHz): 1.543, 0.898, 0.710

C#CCCC(=O)NCN, C6H10N2O

19
C#CCCC(=O)NCN
C -0.64 -2.37 1.85
C -0.17 -2.28 0.75
C 0.38 -2.15 -0.60
C -0.25 -1.01 -1.42
C 0.16 0.40 -1.03
O 0.37 1.25 -1.88
N 0.25 0.67 0.30
C 0.59 2.02 0.74
N -0.41 3.03 0.50
H -1.06 -2.46 2.83
H 1.46 -2.01 -0.54
H 0.21 -3.08 -1.13
H -1.34 -1.07 -1.37
H 0.04 -1.11 -2.46
H -0.01 -0.03 0.97
H 1.50 2.33 0.23
H 0.79 1.96 1.81
H -1.29 2.78 0.94
H -0.57 3.11 -0.49

Harmonic vibrations (cm^-1): 24, 81, 106, 121, 182, 200, 261, 340, 380, 399, 475, 502, 540, 605, 649, 662, 722, 816, 849, 869, 921, 974, 1021, 1059, 1081, 1138, 1201, 1236, 1270, 1314, 1362, 1372, 1406, 1416, 1474, 1481, 1491, 1567, 1669, 1730, 2171, 3053, 3059, 3083, 3097, 3130, 3137, 3458, 3512, 3600, 3609
Zero-point energy: 99.9 kcal/mol
Entropy at 298.15 K (vibrations below 60 cm^-1 counted as 60): 412.6 J/(mol K)
Rotational constants (GHz): 2.522, 1.041, 0.789